**Bonds broken and formed (calculated, isolated molecules, 298.15 K, bond dissociation enthalpies in kcal/mol, ±0.6 kcal/mol)**

CSc1c[nH]c2cc(Cc3ccccc3)ccc12 + Cl (hydrogen chloride) -> CSc1c[nH]c2cc(CCl)ccc12 + c1ccccc1 (benzene): ΔH 9.2 kcal/mol
  broken: C-C in CSc1c[nH]c2cc(Cc3ccccc3)ccc12 90.0, Cl-H in Cl (hydrogen chloride) 103.0
  formed: C-Cl in CSc1c[nH]c2cc(CCl)ccc12 71.2, C-H in c1ccccc1 (benzene) 112.6

CSc1c[nH]c2cc(Cl)ccc12 + N (ammonia) -> Nc1c[nH]c2cc(Cl)ccc12 + CS (methanethiol): ΔH 8.4 kcal/mol
  broken: C-S in CSc1c[nH]c2cc(Cl)ccc12 94.1, N-H in N (ammonia) 107.2
  formed: C-N in Nc1c[nH]c2cc(Cl)ccc12 106.8, S-H in CS (methanethiol) 86.1